Conformers, computed (isolated molecules, atoms numbered as in the SMILES, hydrogens last, from a machine-learned potential, ±0.4 kJ/mol)

FC(F)(F)C[C@H](Br)[C@@H]1CO1:

| conformer | shape | relative energy (kJ/mol) |
| --- | --- | --- |
| 1 | F1-C2-C5-C6 50°; C2-C5-C6-Br7 -175°; C5-C6-C8-C9 -99° | 0.0 |
| 2 | F1-C2-C5-C6 -54°; C2-C5-C6-Br7 -81°; C5-C6-C8-C9 27° | 2.5 |
| 3 | F1-C2-C5-C6 65°; C2-C5-C6-Br7 -80°; C5-C6-C8-C9 -93° | 6.9 |
| 4 | F1-C2-C5-C6 -175°; C2-C5-C6-Br7 -139°; C5-C6-C8-C9 47° | 9.9 |
| 5 | F1-C2-C5-C6 65°; C2-C5-C6-Br7 77°; C5-C6-C8-C9 -85° | 10.9 |

CC(=O)N[C@H]1CNc2cc3ccccc3cc21:

| conformer | shape | relative energy (kJ/mol) |
| --- | --- | --- |
| 1 | C1-C2-N4-C5 -177°; C2-N4-C5-C6 75° | 0.0 |
| 2 | C1-C2-N4-C5 171°; C2-N4-C5-C6 166° | 1.5 |
| 3 | C1-C2-N4-C5 179°; C2-N4-C5-C6 80° | 2.5 |
| 4 | C1-C2-N4-C5 179°; C2-N4-C5-C6 71° | 8.3 |
| 5 | C1-C2-N4-C5 8°; C2-N4-C5-C6 91° | 13.4 |

C=CO[C@H](Br)/C=C\CCl:

| conformer | shape | relative energy (kJ/mol) |
| --- | --- | --- |
| 1 | C1-C2-O3-C4 6°; C2-O3-C4-Br5 -78°; O3-C4-C6-C7 -151°; C6-C7-C8-Cl9 111° | 0.0 |
| 2 | C1-C2-O3-C4 172°; C2-O3-C4-Br5 -72°; O3-C4-C6-C7 -152°; C6-C7-C8-Cl9 116° | 3.1 |
| 3 | C1-C2-O3-C4 7°; C2-O3-C4-Br5 -78°; O3-C4-C6-C7 20°; C6-C7-C8-Cl9 -106° | 5.4 |
| 4 | C1-C2-O3-C4 6°; C2-O3-C4-Br5 -77°; O3-C4-C6-C7 37°; C6-C7-C8-Cl9 145° | 5.7 |
| 5 | C1-C2-O3-C4 174°; C2-O3-C4-Br5 -69°; O3-C4-C6-C7 38°; C6-C7-C8-Cl9 143° | 7.9 |

C#CC/C=C\S[C@H](C=C)C(=O)OC:

| conformer | shape | relative energy (kJ/mol) |
| --- | --- | --- |
| 1 | C2-C3-C4-C5 138°; C4-C5-S6-C7 -149°; C5-S6-C7-C8 57°; S6-C7-C8-C9 -118°; S6-C7-C10-O11 77° | 0.0 |
| 2 | C2-C3-C4-C5 143°; C4-C5-S6-C7 -152°; C5-S6-C7-C8 57°; S6-C7-C8-C9 -119°; S6-C7-C10-O11 75° | 0.0 |
| 3 | C2-C3-C4-C5 -107°; C4-C5-S6-C7 -147°; C5-S6-C7-C8 57°; S6-C7-C8-C9 111°; S6-C7-C10-O11 86° | 0.5 |
| 4 | C2-C3-C4-C5 -143°; C4-C5-S6-C7 157°; C5-S6-C7-C8 63°; S6-C7-C8-C9 -118°; S6-C7-C10-O11 81° | 0.7 |